Reaction thermochemistry (calculated, isolated molecules, 298.15 K, machine-learned potential, ±0.7 kcal/mol):

| reaction | type | heat of reaction (kcal/mol) | Gibbs energy of reaction (kcal/mol) | log10 K |
| --- | --- | --- | --- | --- |
| O=C(C=CCF)CCl + hydrogen ([H][H]) = OC(C=CCF)CCl | hydrogenation of the C=O bond | -16.9 | -7.7 | 5.7 |
| C#CC1SCCCCC1OC(C)N + chlorine (ClCl) = C#CC1SC(Cl)CCCC1OC(C)N + hydrogen chloride (Cl) | chlorination of a saturated carbon | -27.5 | -26.8 | 19.7 |
| CN(C)c1cc(O)cnn1 + chlorine (ClCl) = CN(C)c1cc(O)c(Cl)nn1 + hydrogen chloride (Cl) | chlorination of the aromatic ring | -31.3 | -30.7 | 22.5 |
| NCc1cc(-c2ccc(N)cc2)n[nH]1 + chlorine (ClCl) = NCc1cc(-c2ccc(N)cc2Cl)n[nH]1 + hydrogen chloride (Cl) | chlorination of the aromatic ring | -28.0 | -27.2 | 19.9 |